# Tautomeric equilibria (computed, gas phase, 298.15 K, machine-learned potential, ±0.6 kcal/mol)

tautomer A: tautomer B, ΔH (A to B) (kcal/mol), ΔG (A to B) (kcal/mol), B at equilibrium (%)
C=Cc1cnccc1O: C=CC1C=NC=CC1=O, 23.5, 22.6, <1
C=Cc1cnccc1O: C=Cc1c[nH]ccc1=O, 1.7, 1.6, 6
NCc1ccc2nc(C(N)=O)[nH]c2c1: N=C(O)c1nc2ccc(CN)cc2[nH]1, 12.0, 12.7, <1
NCc1ccc2nc(C(N)=O)[nH]c2c1: NCc1ccc2c(c1)=NC(=C(N)O)N=2, 23.4, 23.9, <1
NCc1ccc2nc(C(N)=O)[nH]c2c1: NCc1ccc2[nH]c(C(N)=O)nc2c1, -0.1, 0.0, 49
NCc1ccc2nc(C(N)=O)[nH]c2c1: NCc1ccc2c(c1)=NC(C(N)=O)N=2, 36.6, 36.7, <1
O=CC(c1ccccc1)C(F)(F)F: OC=C(c1ccccc1)C(F)(F)F, 2.3, 2.7, 1